# Computed tautomers (gas phase, 298.15 K, ±0.6 kcal/mol)

tautomer A: tautomer B, ΔH (A to B) (kcal/mol), ΔG (A to B) (kcal/mol)
C=CC(=O)CC(=O)[SiH3]: C=CC(=O)C=C(O)[SiH3], -6.1, -5.6
C=CC(=O)CC(=O)[SiH3]: C=CC(O)=CC(=O)[SiH3], -4.9, -4.4
COC(=O)CC(=O)C=CCC(F)(F)F: COC(=O)C=C(O)CC=CC(F)(F)F, 1.1, 1.9
COC(=O)CC(=O)C=CCC(F)(F)F: COC(O)=CC(O)=CC=CC(F)(F)F, 25.8, 25.6
COC(=O)CC(=O)C=CCC(F)(F)F: COC(=O)CC(O)=CC=CC(F)(F)F, 5.0, 5.3
COC(=O)CC(=O)C=CCC(F)(F)F: COC(=O)C=C(O)C=CCC(F)(F)F, -4.2, -3.4